Boat cut from calcium oxide, Ca12O12, computed:

Root-mean-square spreads of the atoms along three axes (Å): as cut 3.5 × 2.7 × 0.8, relaxed 2.4 × 2.1 × 1.3

Energy released: 19.4 eV, ±2%

As cut (Å):
Ca (-4.71, 0.02, 0.02); O (-4.70, 0.00, 2.35); O (-2.37, -2.37, 2.34); O (-2.39, 0.00, -0.01); Ca (-2.36, -0.01, 2.30); O (-2.35, -0.03, 4.69); Ca (-2.35, -0.02, 7.06); O (-2.36, -0.00, 9.40); Ca (-2.38, 0.00, 11.76); Ca (0.02, -2.32, 2.40); Ca (-0.01, 0.02, -0.00); O (-0.03, -0.01, 2.33); Ca (0.01, -0.00, 4.71); O (-0.02, 0.03, 7.05); Ca (0.00, 0.01, 9.39); O (-0.02, 0.00, 11.78); O (2.33, -2.33, 2.31); O (2.32, 0.04, 0.00); Ca (2.36, 0.01, 2.36); O (2.36, -0.00, 4.72); Ca (2.33, -0.01, 7.08); Ca (4.71, -2.36, 2.34); O (4.71, 0.01, 2.33); Ca (4.68, 0.04, 4.70)

Relaxed (Å):
Ca -3.29 -0.50 2.68
O -2.84 1.02 1.25
O -0.68 -2.15 5.29
O -1.62 -1.60 2.10
Ca -2.28 2.42 2.69
O -2.51 0.90 4.32
Ca -2.19 -0.61 6.03
O -2.21 -1.74 7.94
Ca -0.84 -3.22 7.22
Ca 0.15 -2.09 3.23
Ca -0.78 0.12 1.05
O -0.16 1.99 2.64
Ca -0.21 1.60 4.94
O -0.46 0.51 6.84
Ca -0.58 -0.56 8.73
O 0.77 -2.06 8.03
O 2.47 -1.97 4.11
O 1.22 -0.70 1.59
Ca 1.95 1.21 2.57
O 1.87 0.85 4.83
Ca 1.16 -1.08 6.08
Ca 3.11 -1.62 2.01
O 3.99 0.21 2.60
Ca 3.74 -0.22 4.62

---

Chain link cut from zinc sulfide, Zn29S29:

Root-mean-square spreads of the atoms along three axes (Å): as cut 5.1 × 4.8 × 1.3, relaxed 4.5 × 3.1 × 1.7

Energy released: 47.4 eV, ±2%